Calculated geometry and vibrations of O/N=C\[C@@H]1C[C@H](Br)[C@@](Br)(/C=N/O)[C@H]1C(F)(F)CCc1nccnn1, C13H15Br2F2N5O2 (isolated molecules, Å, at the energy minimum)

39
C13H15Br2F2N5O2
H -2.3889 1.7215 -0.6339
H -0.6601 -0.0763 1.1469
H 0.1241 -1.0851 3.7590
C -3.0888 1.1926 1.2824
C 1.4978 0.1401 -0.6006
C 1.7619 -0.9511 0.4824
H 1.8479 1.1148 -0.2652
C 2.8139 -1.8959 -0.1179
O 0.9198 -0.3578 -5.1612
H 1.7301 1.1043 -3.4853
H 2.7095 -2.9136 0.2491
C 1.7845 0.0624 -3.1911
C 2.2046 -0.3428 1.7736
C -5.1077 1.6884 2.1373
Br 3.9220 -2.6352 -2.6646
N -3.2328 1.4137 3.5640
H 0.6830 -1.1495 -5.6496
N -4.3923 1.4488 1.0571
N 1.4001 -0.8746 -3.9596
C 0.0042 0.3094 -0.8436
C -2.2519 0.9024 0.0721
N -2.4981 1.1705 2.4745
H 3.1110 0.2536 1.7732
H 0.8475 -1.5148 0.6452
C 2.3293 -0.2960 -1.8485
H -5.0872 1.8592 4.3043
H 1.6251 -2.2929 -1.8836
F -0.1800 1.2720 -1.8021
F -0.5089 -0.8453 -1.3739
H 3.8251 -1.5519 0.0991
H -2.6674 0.0164 -0.4110
H -6.1615 1.8996 2.0072
Br 4.0521 0.6697 -1.7162
H -0.3430 1.6056 0.7982
C -4.5205 1.6685 3.4045
O 0.4841 -1.2125 2.8780
C -0.7798 0.6943 0.3888
N 1.6422 -0.4231 2.9160
C 2.5493 -1.7892 -1.6051

Vibrational wavenumbers, cm⁻¹: 14, 18, 26, 36, 58, 67, 73, 81, 90, 100, 118, 124, 153, 171, 178, 186, 205, 221, 228, 239, 269, 283, 326, 354, 370, 377, 400, 416, 428, 442, 447, 466, 494, 497, 551, 592, 605, 644, 660, 706, 733, 747, 750, 798, 814, 857, 865, 879, 891, 907, 918, 944, 952, 980, 990, 1006, 1010, 1011, 1058, 1066, 1072, 1091, 1101, 1107, 1116, 1138, 1169, 1190, 1191, 1211, 1228, 1234, 1256, 1270, 1276, 1290, 1296, 1332, 1336, 1339, 1344, 1349, 1358, 1388, 1397, 1413, 1430, 1443, 1463, 1481, 1490, 1501, 1579, 1600, 1691, 1709, 3059, 3072, 3076, 3094, 3101, 3106, 3120, 3139, 3142, 3159, 3162, 3177, 3208, 3838, 3839
Zero-point energy: 180.2 kcal/mol
Entropy at 298.15 K (vibrations below 60 cm^-1 counted as 60): 696.3 J/(mol K)
Rotational constants (GHz): 0.313, 0.084, 0.077